## Proton affinity by substituent (computed, gas phase, 298.15 K, machine-learned potential, ±1.8 kJ/mol)

substituent: molecule, product, proton affinity (kJ/mol)
- methylsulfonyl: CS(=O)(=O)c1cccnc1 (3-methylsulfonylpyridine), CS(=O)(=O)c1ccc[nH+]c1, 895.6
- carboxy: O=C(O)c1cccnc1 (3-carboxypyridine), O=C(O)c1ccc[nH+]c1, 911.5
- methoxycarbonyl: COC(=O)c1cccnc1 (3-methoxycarbonylpyridine), COC(=O)c1ccc[nH+]c1, 923.1
- H: c1ccncc1 (pyridine), c1cc[nH+]cc1, 929.7
- hydroxy: Oc1cccnc1 (3-hydroxypyridine), Oc1ccc[nH+]c1, 930.6
- vinyl: C=Cc1cccnc1 (3-vinylpyridine), C=Cc1ccc[nH+]c1, 938.5
- methyl: Cc1cccnc1 (3-methylpyridine), Cc1ccc[nH+]c1, 943.4
- benzyl: c1ccc(Cc2cccnc2)cc1 (3-benzylpyridine), c1ccc(Cc2ccc[nH+]c2)cc1, 955.2